# Reaction energies, calculated (isolated molecules, 298.15 K, from a machine-learned potential, ±0.4 kcal/mol)

reaction: type | reaction enthalpy (kcal/mol) | ΔG (kcal/mol)
CC(C)=[N+]=[N-] + ClCl -> CC(CCl)=[N+]=[N-] + Cl: chlorination of a saturated carbon | -29.0 | -28.8
CC(C)=[N+]=[N-] + O -> CC(C)O + N#N: exchange of diazo nitrogen for water | -60.2 | -58.8
CC(C)=[N+]=[N-] + C -> CC + CC=[N+]=[N-]: exchange of groups with methane | 4.3 | 3.2